# Bonds broken and formed, computed (isolated molecules, 298.15 K, bond dissociation enthalpies in kcal/mol, ±0.5 kcal/mol)

O=[N+]([O-])c1cnc(O)cn1 + hydrogen chloride, Cl -> O=[N+]([O-])c1cnc(O)c(Cl)n1 + hydrogen, [H][H]
Broken: C-H in O=[N+]([O-])c1cnc(O)cn1 109.6, Cl-H in hydrogen chloride, Cl 103.0
Formed: C-Cl in O=[N+]([O-])c1cnc(O)c(Cl)n1 91.8, H-H in hydrogen, [H][H] 104.1
ΔH = 212.6 - 195.9 = 16.7 kcal/mol